Effects of one substituent, computed (gas phase, 298.15 K, ±0.02 eV)

**Bond dissociation enthalpy**

substituent: molecule | product | bond dissociation enthalpy (eV)
formyl: O=CCOC(=O)NCS | O=C[CH]OC(=O)NCS + [H] | 3.824
cyano: N#CCOC(=O)NCS | N#C[CH]OC(=O)NCS + [H] | 3.910
methoxycarbonyl: COC(=O)COC(=O)NCS | COC(=O)[CH]OC(=O)NCS + [H] | 4.101
acetamido: CC(=O)NCOC(=O)NCS | CC(=O)N[CH]OC(=O)NCS + [H] | 4.274
hydroxymethyl: O=C(NCS)OCCO | O=C(NCS)O[CH]CO + [H] | 4.329
fluoro: O=C(NCS)OCF | O=C(NCS)O[CH]F + [H] | 4.425
methylsulfonyl: CS(=O)(=O)COC(=O)NCS | CS(=O)(=O)[CH]OC(=O)NCS + [H] | 4.302
vinyl: C=CCOC(=O)NCS | C=C[CH]OC(=O)NCS + [H] | 3.600
carboxy: O=C(O)COC(=O)NCS | O=C(O)[CH]OC(=O)NCS + [H] | 4.009
hydroxy: O=C(NCS)OCO | O=C(NCS)O[CH]O + [H] | 4.258
dimethylamino: CN(C)COC(=O)NCS | CN(C)[CH]OC(=O)NCS + [H] | 4.176
acetoxy: CC(=O)OCOC(=O)NCS | CC(=O)O[CH]OC(=O)NCS + [H] | 4.399
benzyl: O=C(NCS)OCCc1ccccc1 | O=C(NCS)O[CH]Cc1ccccc1 + [H] | 4.315
cyclopropyl: O=C(NCS)OCC1CC1 | O=C(NCS)O[CH]C1CC1 + [H] | 4.203
methylthio: CSCOC(=O)NCS | CS[CH]OC(=O)NCS + [H] | 4.083
phenyl: O=C(NCS)OCc1ccccc1 | O=C(NCS)O[CH]c1ccccc1 + [H] | 3.752
mercapto: O=C(NCS)OCS | O=C(NCS)O[CH]S + [H] | 4.212
aminomethyl: NCCOC(=O)NCS | NC[CH]OC(=O)NCS + [H] | 4.263
amino: NCOC(=O)NCS | N[CH]OC(=O)NCS + [H] | 4.219
tert-butyl: CC(C)(C)COC(=O)NCS | CC(C)(C)[CH]OC(=O)NCS + [H] | 4.284
trifluoromethyl: O=C(NCS)OCC(F)(F)F | O=C(NCS)O[CH]C(F)(F)F + [H] | 4.324
ethynyl: C#CCOC(=O)NCS | C#C[CH]OC(=O)NCS + [H] | 3.783
ethyl: CCCOC(=O)NCS | CC[CH]OC(=O)NCS + [H] | 4.261
methyl: CCOC(=O)NCS | C[CH]OC(=O)NCS + [H] | 4.247
methoxy: COCOC(=O)NCS | CO[CH]OC(=O)NCS + [H] | 4.306
isopropyl: CC(C)COC(=O)NCS | CC(C)[CH]OC(=O)NCS + [H] | 4.279
H: COC(=O)NCS | [CH2]OC(=O)NCS + [H] | 4.312
carbamoyl: NC(=O)COC(=O)NCS | NC(=O)[CH]OC(=O)NCS + [H] | 4.026
bromo: O=C(NCS)OCBr | O=C(NCS)O[CH]Br + [H] | 4.325
nitro: O=C(NCS)OC[N+](=O)[O-] | O=C(NCS)O[CH][N+](=O)[O-] + [H] | 4.327
chloro: O=C(NCS)OCCl | O=C(NCS)O[CH]Cl + [H] | 4.288
acetyl: CC(=O)COC(=O)NCS | CC(=O)[CH]OC(=O)NCS + [H] | 3.912

**Deprotonation enthalpy**

substituent: molecule | product | deprotonation enthalpy (eV)
hydroxymethyl: C#CCC(O)CCO | C#CCC([O-])CCO | 15.474
methoxycarbonyl: C#CCC(O)CC(=O)OC | C#CCC([O-])CC(=O)OC | 15.846
cyano: C#CCC(O)CC#N | C#CCC([O-])CC#N | 15.475
acetoxy: C#CCC(O)COC(C)=O | C#CCC([O-])COC(C)=O | 15.815
methoxy: C#CCC(O)COC | C#CCC([O-])COC | 16.028
acetamido: C#CCC(O)CNC(C)=O | C#CCC([O-])CNC(C)=O | 15.516
tert-butyl: C#CCC(O)CC(C)(C)C | C#CCC([O-])CC(C)(C)C | 15.851
trifluoromethyl: C#CCC(O)CC(F)(F)F | C#CCC([O-])CC(F)(F)F | 15.657
cyclopropyl: C#CCC(O)CC1CC1 | C#CCC([O-])CC1CC1 | 15.960
H: C#CCC(C)O | C#CCC(C)[O-] | 16.073
aminomethyl: C#CCC(O)CCN | C#CCC([O-])CCN | 15.779
formyl: C#CCC(O)CC=O | C#CCC([O-])CC=O | 15.747
dimethylamino: C#CCC(O)CN(C)C | C#CCC([O-])CN(C)C | 15.978
nitroamino: C#CCC(O)CN[N+](=O)[O-] | C#CCC([O-])CN[N+](=O)[O-] | 15.139
amino: C#CCC(O)CN | C#CCC([O-])CN | 15.883
azido: C#CCC(O)CN=[N+]=[N-] | C#CCC([O-])CN=[N+]=[N-] | 15.680
vinyl: C#CCC(O)CC=C | C#CCC([O-])CC=C | 15.887
bromo: C#CCC(O)CBr | C#CCC([O-])CBr | 15.589
methylthio: C#CCC(O)CSC | C#CCC([O-])CSC | 15.761
acetyl: C#CCC(O)CC(C)=O | C#CCC([O-])CC(C)=O | 15.675
nitrosooxy: C#CCC(O)CON=O | C#CCC([O-])CON=O | 15.632
fluoro: C#CCC(O)CF | C#CCC([O-])CF | 15.812
methylsulfonyloxy: C#CCC(O)COS(C)(=O)=O | C#CCC([O-])COS(C)(=O)=O | 15.186
carbamoyl: C#CCC(O)CC(N)=O | C#CCC([O-])CC(N)=O | 15.278
methyl: C#CCC(O)CC | C#CCC([O-])CC | 16.005
isopropyl: C#CCC(O)CC(C)C | C#CCC([O-])CC(C)C | 15.935
benzyl: C#CCC(O)CCc1ccccc1 | C#CCC([O-])CCc1ccccc1 | 15.847
nitro: C#CCC(O)C[N+](=O)[O-] | C#CCC([O-])C[N+](=O)[O-] | 15.430
ethyl: C#CCC(O)CCC | C#CCC([O-])CCC | 15.983
hydroxy: C#CCC(O)CO | C#CCC([O-])CO | 15.529
methylsulfonyl: C#CCC(O)CS(C)(=O)=O | C#CCC([O-])CS(C)(=O)=O | 15.254
chloro: C#CCC(O)CCl | C#CCC([O-])CCl | 15.671
phenyl: C#CCC(O)Cc1ccccc1 | C#CCC([O-])Cc1ccccc1 | 15.788
ethynyl: C#CCC(O)CC#C | C#CCC([O-])CC#C | 15.865

**Proton affinity**

substituent: molecule | product | proton affinity (eV)
methylsulfonyl: CS(=O)(=O)COC(=O)C(N)C#N | CS(=O)(=O)COC(=O)C([NH3+])C#N | 8.945
benzyl: N#CC(N)C(=O)OCCc1ccccc1 | N#CC([NH3+])C(=O)OCCc1ccccc1 | 9.077
phenyl: N#CC(N)C(=O)OCc1ccccc1 | N#CC([NH3+])C(=O)OCc1ccccc1 | 8.939
trifluoromethyl: N#CC(N)C(=O)OCC(F)(F)F | N#CC([NH3+])C(=O)OCC(F)(F)F | 8.595
hydroxymethyl: N#CC(N)C(=O)OCCO | N#CC([NH3+])C(=O)OCCO | 8.898
acetyl: CC(=O)COC(=O)C(N)C#N | CC(=O)COC(=O)C([NH3+])C#N | 9.032
carbamoyl: N#CC(N)C(=O)OCC(N)=O | N#CC([NH3+])C(=O)OCC(N)=O | 9.166
mercapto: N#CC(N)C(=O)OCS | N#CC([NH3+])C(=O)OCS | 8.754
hydroxy: N#CC(N)C(=O)OCO | N#CC([NH3+])C(=O)OCO | 8.727
amino: N#CC(N)C(=O)OCN | N#CC([NH3+])C(=O)OCN | 8.937
isopropyl: CC(C)COC(=O)C(N)C#N | CC(C)COC(=O)C([NH3+])C#N | 8.885
aminomethyl: N#CC(N)C(=O)OCCN | N#CC([NH3+])C(=O)OCCN | 9.198
methoxycarbonyl: COC(=O)COC(=O)C(N)C#N | COC(=O)COC(=O)C([NH3+])C#N | 9.040
fluoro: N#CC(N)C(=O)OCF | N#CC([NH3+])C(=O)OCF | 8.621
carboxy: N#CC(N)C(=O)OCC(=O)O | N#CC([NH3+])C(=O)OCC(=O)O | 8.907
acetamido: CC(=O)NCOC(=O)C(N)C#N | CC(=O)NCOC(=O)C([NH3+])C#N | 9.302
vinyl: C=CCOC(=O)C(N)C#N | C=CCOC(=O)C([NH3+])C#N | 8.879
ethynyl: C#CCOC(=O)C(N)C#N | C#CCOC(=O)C([NH3+])C#N | 8.791
cyano: N#CCOC(=O)C(N)C#N | N#CCOC(=O)C([NH3+])C#N | 8.524
nitro: N#CC(N)C(=O)OC[N+](=O)[O-] | N#CC([NH3+])C(=O)OC[N+](=O)[O-] | 8.526
bromo: N#CC(N)C(=O)OCBr | N#CC([NH3+])C(=O)OCBr | 8.649
methyl: CCOC(=O)C(N)C#N | CCOC(=O)C([NH3+])C#N | 8.860
tert-butyl: CC(C)(C)COC(=O)C(N)C#N | CC(C)(C)COC(=O)C([NH3+])C#N | 8.917
methylthio: CSCOC(=O)C(N)C#N | CSCOC(=O)C([NH3+])C#N | 8.848
ethyl: CCCOC(=O)C(N)C#N | CCCOC(=O)C([NH3+])C#N | 8.872
formyl: N#CC(N)C(=O)OCC=O | N#CC([NH3+])C(=O)OCC=O | 8.875
acetoxy: CC(=O)OCOC(=O)C(N)C#N | CC(=O)OCOC(=O)C([NH3+])C#N | 9.067
H: COC(=O)C(N)C#N | COC(=O)C([NH3+])C#N | 8.783
chloro: N#CC(N)C(=O)OCCl | N#CC([NH3+])C(=O)OCCl | 8.642
cyclopropyl: N#CC(N)C(=O)OCC1CC1 | N#CC([NH3+])C(=O)OCC1CC1 | 8.920
methoxy: COCOC(=O)C(N)C#N | COCOC(=O)C([NH3+])C#N | 8.851